**Bonds broken and formed, computed (gas phase, 298.15 K, bond dissociation enthalpies in kJ/mol, ±2 kJ/mol)**

C1=CC2C(=C1)C=CC2C1CC1 + chlorine (ClCl) → ClC1C=CC2=CC=CC21 + chlorocyclopropane (ClC1CC1): ΔH -82.2 kJ/mol
  broken: C-C in C1=CC2C(=C1)C=CC2C1CC1 333.3, Cl-Cl in chlorine (ClCl) 242.0
  formed: C-Cl in ClC1C=CC2=CC=CC21 273.7, C-Cl in chlorocyclopropane (ClC1CC1) 383.8